Conformers, computed (isolated molecules, atoms numbered as in the SMILES, hydrogens last, from a machine-learned potential, ±0.4 kJ/mol)

COC(=O)[C@@H]1CC[C@@H](C=O)[C@@H]2[C@H]1CO[C@]2(F)Oc1ncccc1F:

conformer: shape | relative energy (kJ/mol)
1: C1-O2-C3-O4 1°; O2-C3-C5-C6 71°; C7-C8-C9-O10 -35°; O14-C15-O17-C18 157°; C15-O17-C18-N19 29°; C3 on C5 equatorial; C9 on C8 equatorial; C15 on C11 axial; C13 on C12 equatorial | 0.0
2: C1-O2-C3-O4 1°; O2-C3-C5-C6 -46°; C7-C8-C9-O10 15°; O14-C15-O17-C18 52°; C15-O17-C18-N19 20° | 3.9
3: C1-O2-C3-O4 0°; O2-C3-C5-C6 175°; C7-C8-C9-O10 17°; O14-C15-O17-C18 54°; C15-O17-C18-N19 15° | 4.3
4: C1-O2-C3-O4 1°; O2-C3-C5-C6 -50°; C7-C8-C9-O10 19°; O14-C15-O17-C18 22°; C15-O17-C18-N19 -122° | 5.7
5: C1-O2-C3-O4 0°; O2-C3-C5-C6 178°; C7-C8-C9-O10 19°; O14-C15-O17-C18 22°; C15-O17-C18-N19 -123° | 6.3

COC(=O)[C@@H]1CC[C@@H](C=O)[C@H]2[C@H]1CO[C@]2(F)Oc1ncccc1F:

1: C1-O2-C3-O4 -1°; O2-C3-C5-C6 -69°; C7-C8-C9-O10 3°; O14-C15-O17-C18 44°; C15-O17-C18-N19 92°; C3 on C5 equatorial; C9 on C8 equatorial; C15 on C11 equatorial; C13 on C12 equatorial | 0.0
2: C1-O2-C3-O4 1°; O2-C3-C5-C6 -159°; C7-C8-C9-O10 4°; O14-C15-O17-C18 42°; C15-O17-C18-N19 90°; C3 on C5 equatorial; C9 on C8 equatorial; C15 on C11 equatorial; C13 on C12 equatorial | 2.4
3: C1-O2-C3-O4 1°; O2-C3-C5-C6 81°; C7-C8-C9-O10 2°; O14-C15-O17-C18 43°; C15-O17-C18-N19 90°; C3 on C5 equatorial; C9 on C8 equatorial; C15 on C11 equatorial; C13 on C12 equatorial | 4.6
4: C1-O2-C3-O4 0°; O2-C3-C5-C6 -64°; C7-C8-C9-O10 -93°; O14-C15-O17-C18 44°; C15-O17-C18-N19 91°; C3 on C5 equatorial; C9 on C8 equatorial; C15 on C11 equatorial; C13 on C12 equatorial | 5.8

COC(=O)[C@@H]1CC[C@H](C=O)[C@@H]2[C@@H]1CO[C@]2(F)Oc1ncccc1F:

1: C1-O2-C3-O4 1°; O2-C3-C5-C6 -137°; C7-C8-C9-O10 5°; O14-C15-O17-C18 50°; C15-O17-C18-N19 17°; C3 on C5 axial; C9 on C8 equatorial; C15 on C11 equatorial; C13 on C12 equatorial | 0.0
2: C1-O2-C3-O4 1°; O2-C3-C5-C6 -137°; C7-C8-C9-O10 96°; O14-C15-O17-C18 22°; C15-O17-C18-N19 -87°; C3 on C5 axial; C9 on C8 equatorial; C15 on C11 equatorial; C13 on C12 equatorial | 1.4
3: C1-O2-C3-O4 1°; O2-C3-C5-C6 117°; C7-C8-C9-O10 -3°; O14-C15-O17-C18 45°; C15-O17-C18-N19 92°; C3 on C5 axial; C9 on C8 equatorial; C15 on C11 equatorial; C13 on C12 equatorial | 2.7
4: C1-O2-C3-O4 0°; O2-C3-C5-C6 51°; C7-C8-C9-O10 5°; O14-C15-O17-C18 -41°; C15-O17-C18-N19 -40° | 13.8

C=COCc1ccc(Cl)cc1:

1: C1-C2-O3-C4 0°; C2-O3-C4-C5 -180°; O3-C4-C5-C6 90° | 0.0
2: C1-C2-O3-C4 -2°; C2-O3-C4-C5 74°; O3-C4-C5-C6 -151° | 0.0
3: C1-C2-O3-C4 171°; C2-O3-C4-C5 -68°; O3-C4-C5-C6 -34° | 6.3
4: C1-C2-O3-C4 -177°; C2-O3-C4-C5 68°; O3-C4-C5-C6 37° | 6.4
5: C1-C2-O3-C4 171°; C2-O3-C4-C5 174°; O3-C4-C5-C6 133° | 9.7

CC(=O)NCOC(=O)[C@@H](O)NC(C)=O:

1: C1-C2-N4-C5 -164°; C2-N4-C5-O6 76°; N4-C5-O6-C7 68°; C5-O6-C7-O8 9°; O6-C7-C9-O10 6° | 0.0
2: C1-C2-N4-C5 -173°; C2-N4-C5-O6 89°; N4-C5-O6-C7 70°; C5-O6-C7-O8 -10°; O6-C7-C9-O10 -179°; hydrogen bond O10-H···O8 2.05 Å | 2.1
3: C1-C2-N4-C5 173°; C2-N4-C5-O6 -89°; N4-C5-O6-C7 -70°; C5-O6-C7-O8 3°; O6-C7-C9-O10 67° | 13.5
4: C1-C2-N4-C5 -173°; C2-N4-C5-O6 83°; N4-C5-O6-C7 67°; C5-O6-C7-O8 1°; O6-C7-C9-O10 63° | 16.9
5: C1-C2-N4-C5 -177°; C2-N4-C5-O6 83°; N4-C5-O6-C7 67°; C5-O6-C7-O8 3°; O6-C7-C9-O10 68° | 19.0

Nc1ccnc(CC(=O)O)n1:

1: H12-N1-C2-C3 173°; N5-C6-C7-C8 40°; C6-C7-C8-O9 148°; C7-C8-O10-H18 8°; hydrogen bond O10-H···N5 1.77 Å | 0.0
2: H12-N1-C2-C3 -168°; N5-C6-C7-C8 -135°; C6-C7-C8-O9 145°; C7-C8-O10-H18 8°; hydrogen bond O10-H···N11 1.81 Å | 4.8
3: H12-N1-C2-C3 -22°; N5-C6-C7-C8 92°; C6-C7-C8-O9 2°; C7-C8-O10-H18 -180° | 7.2
4: H12-N1-C2-C3 -167°; N5-C6-C7-C8 123°; C6-C7-C8-O9 136°; C7-C8-O10-H18 -179° | 9.2
5: H12-N1-C2-C3 21°; N5-C6-C7-C8 -61°; C6-C7-C8-O9 139°; C7-C8-O10-H18 -179° | 10.1